## Reaction energies, calculated (gas phase, 298.15 K, ±3 kJ/mol)

reaction                                          type                                  heat of reaction (kJ/mol)  ΔG (kJ/mol)
Brc1nnno1 + Cl -> Clc1nnno1 + Br                  exchange of bromine for chlorine      4                          4
Brc1nnon1 + Cl -> Clc1nnon1 + Br                  exchange of bromine for chlorine      4                          4
C#CC#CN1CCCO1 + C -> C#CC + C#CN1CCCO1            exchange of groups with methane       34                         30
C#CC#CN1CCCO1 + ClCl -> C#CC#CN1CCC(Cl)O1 + Cl    chlorination of a saturated carbon    -133                       -129
C#CC#Cc1ncns1 + C -> C#C + CC#Cc1ncns1            exchange of groups with methane       27                         24
C#CC#Cc1ncns1 + C -> C#CC + C#Cc1ncns1            exchange of groups with methane       32                         28
C#CC(O)C1CCCS1 + C -> C#C + CC(O)C1CCCS1          exchange of groups with methane       13                         15
C#CC(O)C1CCCS1 + ClCl -> C#CC(O)C1CC(Cl)CS1 + Cl  chlorination of a saturated carbon    -121                       -119
C#CC1(C)CCCCN1 + [H][H] -> C=CC1(C)CCCCN1         hydrogenation of the C#C bond to C=C  -175                       -137
C#CC1(C)CCCCN1 + ClCl -> C#CC1(C)CC(Cl)CCN1 + Cl  chlorination of a saturated carbon    -149                       -147